Geometry (calculated, isolated molecules, Å, at the energy minimum)

CSc1c[nH]c2cc(O)ccc12, C9H9NOS:

21
C9H9NOS
H -0.51 4.38 0.03
C -0.29 -1.60 0.14
C 0.07 1.71 1.58
N 0.31 -0.73 2.11
H 1.68 -2.90 -1.62
H -1.05 0.36 -1.93
C 0.12 -1.90 1.41
C -0.69 2.08 -0.70
H 0.37 2.11 2.54
H 0.64 -3.24 -3.02
O -0.23 3.91 0.82
C 0.02 0.34 1.30
C -0.37 -0.17 0.05
H -0.97 2.79 -1.47
C -0.28 2.56 0.56
H 0.59 -0.67 3.07
S -0.68 -2.76 -1.11
H 0.90 -1.56 -2.50
H 0.29 -2.86 1.86
C -0.73 0.73 -0.96
C 0.79 -2.59 -2.16

Rotational constants (GHz): 1.797, 0.516, 0.423

CSc1c[nH]c2cc([N+](=O)[O-])ccc12, C9H8N2O2S:

22
C9H8N2O2S
H 3.18 0.15 0.16
H 1.72 2.60 0.28
O -1.80 4.14 0.57
C 0.01 -0.40 0.34
C 1.94 -1.56 0.18
H -2.13 -0.60 0.51
H -1.59 -2.44 -1.54
C 0.91 1.89 0.33
O 0.33 4.51 0.43
C -1.29 0.09 0.45
C 0.58 -1.72 0.27
N 2.25 -0.22 0.19
S -0.28 -3.24 0.33
H -2.49 1.87 0.59
C -1.50 1.45 0.50
H -1.52 -4.21 -1.43
C 1.09 0.51 0.28
C -0.40 2.32 0.43
H 2.70 -2.31 0.12
H -0.13 -3.31 -2.08
C -0.94 -3.29 -1.36
N -0.64 3.76 0.48

Rotational constants (GHz): 1.556, 0.325, 0.279

CSc1ccc2c(Br)c[nH]c2c1, C9H8BrNS:

20
C9H8BrNS
C -0.56 -2.77 -0.71
S -0.16 3.02 0.58
C -0.38 -1.35 -0.67
H 1.92 3.16 -0.65
C -0.94 -3.19 0.53
N -1.02 -2.09 1.35
C 0.06 0.93 -1.22
H -1.17 -4.17 0.88
C -0.00 -0.39 -1.61
C 1.61 3.33 0.38
C -0.59 0.37 1.06
Br -0.30 -3.86 -2.21
H 2.19 2.70 1.05
C -0.68 -0.96 0.65
H 1.77 4.38 0.63
H 0.22 -0.67 -2.63
H -1.28 -2.11 2.32
H -0.80 0.67 2.08
C -0.22 1.31 0.11
H 0.32 1.70 -1.93

Rotational constants (GHz): 1.690, 0.258, 0.230